Bonds broken and formed, computed (isolated molecules, 298.15 K, bond dissociation enthalpies in kcal/mol, machine-learned potential, ±0.5 kcal/mol)

C=CN(NC(C)=O)C(=O)O + N -> C=CN + CC(=O)NNC(=O)O; broken C-N in C=CN(NC(C)=O)C(=O)O 82.4, N-H in N 107.2; formed C-N in C=CN 102.1, N-H in CC(=O)NNC(=O)O 82.9; ΔH 189.6 - 185.0 = 4.6 kcal/mol

NC1CNCNC1 + ClCl -> NC1(Cl)CNCNC1 + Cl; broken C-H in NC1CNCNC1 93.4, Cl-Cl in ClCl 57.8; formed C-Cl in NC1(Cl)CNCNC1 86.4, H-Cl in Cl 103.0; ΔH 151.2 - 189.4 = -38.2 kcal/mol

CSCNC(=O)NCc1ccccc1 + S -> Sc1ccccc1 + CNC(=O)NCSC; broken C-C in CSCNC(=O)NCc1ccccc1 96.9, S-H in S 90.9; formed C-S in Sc1ccccc1 87.6, C-H in CNC(=O)NCSC 94.0; ΔH 187.8 - 181.6 = 6.2 kcal/mol